**Conformers (calculated, isolated molecules, atoms numbered as in the SMILES, hydrogens last, ±0.4 kJ/mol)**

CN(C)C=C=CCCC(=O)O

| conformer | shape | relative energy (kJ/mol) |
| --- | --- | --- |
| 1 | C1-N2-C4-C5 145°; C5-C6-C7-C8 12°; C6-C7-C8-C9 -68°; C7-C8-C9-O10 -31°; C8-C9-O11-H24 -179° | 0.0 |
| 2 | C1-N2-C4-C5 -141°; C5-C6-C7-C8 2°; C6-C7-C8-C9 -70°; C7-C8-C9-O10 -22°; C8-C9-O11-H24 177° | 5.4 |
| 3 | C1-N2-C4-C5 -9°; C5-C6-C7-C8 -8°; C6-C7-C8-C9 65°; C7-C8-C9-O10 -145°; C8-C9-O11-H24 178° | 6.9 |
| 4 | C1-N2-C4-C5 -139°; C5-C6-C7-C8 -107°; C6-C7-C8-C9 -66°; C7-C8-C9-O10 -11°; C8-C9-O11-H24 179° | 7.9 |
| 5 | C1-N2-C4-C5 138°; C5-C6-C7-C8 110°; C6-C7-C8-C9 66°; C7-C8-C9-O10 13°; C8-C9-O11-H24 -179° | 8.2 |

CN(C)C=C=CCCN

| conformer | shape | relative energy (kJ/mol) |
| --- | --- | --- |
| 1 | C1-N2-C4-C5 -15°; C5-C6-C7-C8 -5°; C6-C7-C8-N9 68°; C7-C8-N9-H22 53° | 0.0 |
| 2 | C1-N2-C4-C5 -139°; C5-C6-C7-C8 -109°; C6-C7-C8-N9 -178°; C7-C8-N9-H22 -58° | 1.9 |
| 3 | C1-N2-C4-C5 9°; C5-C6-C7-C8 0°; C6-C7-C8-N9 179°; C7-C8-N9-H22 66° | 2.1 |
| 4 | C1-N2-C4-C5 139°; C5-C6-C7-C8 -113°; C6-C7-C8-N9 -176°; C7-C8-N9-H22 -65° | 2.7 |
| 5 | C1-N2-C4-C5 8°; C5-C6-C7-C8 123°; C6-C7-C8-N9 64°; C7-C8-N9-H22 -173° | 2.9 |

CN(C)CC=C=CCC#N

| conformer | shape | relative energy (kJ/mol) |
| --- | --- | --- |
| 1 | C1-N2-C4-C5 68°; N2-C4-C5-C6 -123°; C6-C7-C8-C9 -120° | 0.0 |
| 2 | C1-N2-C4-C5 -168°; N2-C4-C5-C6 -124°; C6-C7-C8-C9 121° | 0.2 |
| 3 | C1-N2-C4-C5 -170°; N2-C4-C5-C6 -127°; C6-C7-C8-C9 -123° | 0.6 |
| 4 | C1-N2-C4-C5 64°; N2-C4-C5-C6 -111°; C6-C7-C8-C9 -120° | 4.6 |

CN(C)CC=C=CCCl

| conformer | shape | relative energy (kJ/mol) |
| --- | --- | --- |
| 1 | C1-N2-C4-C5 -169°; N2-C4-C5-C6 -126°; C6-C7-C8-Cl9 -117° | 0.0 |
| 2 | C1-N2-C4-C5 -169°; N2-C4-C5-C6 -123°; C6-C7-C8-Cl9 118° | 0.2 |
| 3 | C1-N2-C4-C5 -67°; N2-C4-C5-C6 127°; C6-C7-C8-Cl9 -117° | 0.6 |
| 4 | C1-N2-C4-C5 -170°; N2-C4-C5-C6 -124°; C6-C7-C8-Cl9 -118° | 0.7 |
| 5 | C1-N2-C4-C5 64°; N2-C4-C5-C6 -108°; C6-C7-C8-Cl9 -115° | 3.2 |

CN(C)CC=C=CCO

| conformer | shape | relative energy (kJ/mol) |
| --- | --- | --- |
| 1 | C1-N2-C4-C5 -169°; N2-C4-C5-C6 -126°; C6-C7-C8-O9 119°; C7-C8-O9-H22 -58° | 0.0 |
| 2 | C1-N2-C4-C5 168°; N2-C4-C5-C6 -50°; C6-C7-C8-O9 -81°; C7-C8-O9-H22 47°; hydrogen bond O9-H···N2 2.11 Å | 0.3 |
| 3 | C1-N2-C4-C5 171°; N2-C4-C5-C6 128°; C6-C7-C8-O9 -118°; C7-C8-O9-H22 57° | 0.3 |
| 4 | C1-N2-C4-C5 -167°; N2-C4-C5-C6 -123°; C6-C7-C8-O9 0°; C7-C8-O9-H22 45° | 0.9 |
| 5 | C1-N2-C4-C5 64°; N2-C4-C5-C6 -109°; C6-C7-C8-O9 118°; C7-C8-O9-H22 -57° | 3.7 |

CN(C)CC=C=Cc1ccccc1

| conformer | shape | relative energy (kJ/mol) |
| --- | --- | --- |
| 1 | C1-N2-C4-C5 -171°; N2-C4-C5-C6 -125°; C6-C7-C8-C9 -176° | 0.0 |
| 2 | C1-N2-C4-C5 170°; N2-C4-C5-C6 126°; C6-C7-C8-C9 -1° | 0.7 |
| 3 | C1-N2-C4-C5 -64°; N2-C4-C5-C6 -117°; C6-C7-C8-C9 1° | 3.2 |